Enthalpies of isomers of C7H11OP (calculated, gas phase, 298.15 K, from a machine-learned potential, ±0.19 kcal/mol)

isomer	ΔH relative to the lowest isomer listed (kcal/mol)
C=C/C=C(/C=O)P(C)C	0.0
C=C/C=C(\C=O)P(C)C	2.7